Geometry, calculated (isolated molecules, Å, at the energy minimum):

25
C11H11NO2
C 3.7933 -0.4471 0.8840
C -1.7809 0.3465 -2.4865
H 3.6769 0.1151 -0.0383
C 0.3037 -0.7315 1.9981
C 1.5809 -0.0837 1.5280
H -0.7142 2.2083 -2.4642
H 0.4129 -0.8957 3.0723
C -2.2321 -0.7383 -1.7325
H -2.7961 -1.5252 -2.2114
H -2.3137 -1.6260 0.2097
H -0.7451 1.1346 2.1244
O 2.5332 -0.9955 1.2910
N -2.3002 0.4644 -5.0239
C -1.0572 1.3707 -1.8746
H 4.1851 0.2102 1.6555
O 1.7493 1.1033 1.4027
H -1.7750 -0.2886 2.2455
C -0.7864 1.3065 -0.5150
C -1.9558 -0.7882 -0.3749
H 4.4460 -1.2989 0.7355
H -0.2158 2.0922 -0.0409
H 0.2124 -1.7123 1.5338
C -2.0678 0.4111 -3.8904
C -0.9203 0.1388 1.7206
C -1.2329 0.2294 0.2513
SMILES: COC(=O)CCc1ccc(C#N)cc1

12
C3H7BrO
H 1.3287 -1.7919 -0.3511
H 0.6829 2.4157 1.2343
H 0.0897 -2.0750 0.8932
H 0.2851 2.2521 -0.4904
C 0.2742 -1.7125 -0.1116
O 0.4867 0.5062 0.6070
H -0.0679 0.0260 -1.3271
H -0.9673 1.9765 0.7414
H -1.3058 -0.2556 -0.0899
C 0.0955 1.8577 0.5120
C -0.2308 -0.3031 -0.2950
Br -0.6710 -2.8963 -1.3226
SMILES: COCCBr

16
C4H9NO2
O 0.2623 1.4754 -2.8344
N -1.1565 1.2926 -1.0842
C 0.6737 -0.2960 -1.2791
H 0.1727 -1.1983 -1.6347
H 1.1798 0.5754 0.6327
C -0.3689 -0.7545 2.2093
O -0.4495 -0.6793 0.8022
H -1.7158 2.0482 -1.4341
H -1.3556 -1.0167 2.5790
H 0.3472 -1.5212 2.5166
H -1.4428 0.7574 -0.2832
H 1.5274 -1.1560 0.4934
C 0.8095 -0.3735 0.2274
H 1.6610 -0.2658 -1.7340
C -0.0809 0.9078 -1.8139
H -0.0634 0.2045 2.6370
SMILES: COCCC(N)=O

24
C7H16O
H -0.2733 2.8533 -0.3820
C -0.4611 1.2284 2.6702
H 1.5430 -1.1442 -1.4608
H 0.2798 1.0071 -1.5236
H -0.8576 0.2806 3.0336
H -1.6857 1.2935 0.9214
C 0.4679 -1.0971 -1.6826
H 1.1506 0.2354 0.6679
H -1.2191 0.1293 -1.2571
C -0.0869 2.6933 0.6789
C 0.0749 0.1785 0.4637
C -0.6182 1.3477 1.1595
H 0.3559 -1.0581 -2.7732
H -0.1729 -4.2664 -1.3190
H -0.9814 2.0352 3.1867
H 0.9915 2.7526 0.8440
H 0.2504 -3.4318 -2.8305
H -0.2773 -0.7577 0.8999
C -0.1478 0.1261 -1.0416
O -0.1714 -2.2517 -1.1813
C 0.3669 -3.4239 -1.7417
H -0.5528 3.5136 1.2250
H 1.4311 -3.5233 -1.5056
H 0.5935 1.2794 2.9483
SMILES: COCCCC(C)C

19
C5H11NO2
H 1.3144 1.0403 -1.4874
C -1.9854 -0.2026 0.4626
C 2.2848 -1.0550 -0.4018
C -0.2797 1.5448 -0.1294
H -0.9250 1.9856 -0.8903
H -1.8179 1.6943 1.3701
H -1.9079 -2.2148 0.2055
H -0.4960 0.5968 1.7920
C 0.6232 0.5342 -0.8049
C -1.1387 0.9385 0.9828
H 1.7808 -1.7919 -1.0355
H 0.3274 2.3447 0.2945
O 1.3566 -0.1690 0.1833
N -1.4534 -1.4423 0.6588
H -0.4794 -1.5185 0.8947
H 2.8024 -1.5665 0.4044
O -3.0538 -0.0274 -0.0925
H 3.0132 -0.5133 -1.0112
H 0.0342 -0.1778 -1.3958
SMILES: COCCCC(N)=O

17
C5H10O2
O 0.4194 0.0407 -1.3610
H -1.1170 1.3697 -1.0086
C -1.2480 -0.3417 0.2915
H -1.9238 0.1704 0.9768
O 0.1255 0.4087 2.6666
C 0.3119 -0.7133 2.2592
H -0.9479 -2.1648 1.4326
C -0.3693 -1.3126 1.0628
H 0.4024 -1.7365 0.4157
H 1.0187 -1.3820 2.7839
H 1.8319 1.5547 -1.3968
H 0.5918 1.6402 -2.6656
C -0.4456 0.7015 -0.4571
H 1.8540 0.3912 -2.7414
C 1.2123 0.9596 -2.0743
H 0.1378 1.3114 0.2401
H -1.8541 -0.8973 -0.4243
SMILES: COCCCC=O